Calculated isomers of C8H18N2O3S (gas phase, 298.15 K, ±0.01 eV)

isomer: relative enthalpy (eV)
CCO[C@H]1CC[C@H](S(N)(=O)=O)C[C@@H]1N: 0.000
CCO[C@H]1CC[C@H](S(N)(=O)=O)C[C@H]1N: 0.013
CCO[C@H]1CC[C@@H](S(N)(=O)=O)C[C@H]1N: 0.025
CCO[C@H]1CC[C@@H](S(N)(=O)=O)C[C@@H]1N: 0.084